## Computed bond lengths and angles (gas phase, atoms numbered as in the SMILES, hydrogens last)

### N[C@@H]1CCCC[C@H]2C[C@@H](O[C@@H]3CCC[C@@H]4CCNC[C@H]43)C[C@H]2C1

| bond | length (Å) |
| --- | --- |
| N1-C2 | 1.472 |
| C2-C3 | 1.526 |
| C3-C4 | 1.534 |
| C4-C5 | 1.529 |
| C5-C6 | 1.536 |
| C6-C7 | 1.526 |
| C7-C8 | 1.547 |
| C8-C9 | 1.539 |
| C9-O10 | 1.425 |
| O10-C11 | 1.421 |
| C11-C12 | 1.523 |
| C12-C13 | 1.525 |
| C13-C14 | 1.524 |
| C14-C15 | 1.523 |
| C15-C16 | 1.525 |
| C16-C17 | 1.520 |
| C17-N18 | 1.457 |
| N18-C19 | 1.457 |
| C19-C20 | 1.522 |
| C9-C21 | 1.523 |
| C21-C22 | 1.536 |
| C22-C23 | 1.531 |
| C23-C2 | 1.532 |
| C22-C7 | 1.550 |
| C20-C11 | 1.521 |
| C20-C15 | 1.533 |

| angle | value (degrees) |
| --- | --- |
| N1-C2-C3 | 107.1 |
| N1-C2-C23 | 106.6 |
| C3-C2-C23 | 116.2 |
| C2-C3-C4 | 118.0 |
| C3-C4-C5 | 117.4 |
| C4-C5-C6 | 117.3 |
| C5-C6-C7 | 117.0 |
| C6-C7-C8 | 110.3 |
| C6-C7-C22 | 118.3 |
| C8-C7-C22 | 105.4 |
| C7-C8-C9 | 107.4 |
| C8-C9-O10 | 111.5 |
| C8-C9-C21 | 104.4 |
| O10-C9-C21 | 108.1 |

### N[C@@H]1CCCC[C@H]2C[C@H](O[C@@H]3CCC[C@H]4CCNC[C@H]43)C[C@H]2C1

| bond | length (Å) |
| --- | --- |
| N1-C2 | 1.470 |
| C2-C3 | 1.526 |
| C3-C4 | 1.527 |
| C4-C5 | 1.530 |
| C5-C6 | 1.542 |
| C6-C7 | 1.529 |
| C7-C8 | 1.552 |
| C8-C9 | 1.530 |
| C9-O10 | 1.423 |
| O10-C11 | 1.425 |
| C11-C12 | 1.527 |
| C12-C13 | 1.524 |
| C13-C14 | 1.525 |
| C14-C15 | 1.530 |
| C15-C16 | 1.530 |
| C16-C17 | 1.521 |
| C17-N18 | 1.459 |
| N18-C19 | 1.459 |
| C19-C20 | 1.526 |
| C9-C21 | 1.526 |
| C21-C22 | 1.528 |
| C22-C23 | 1.527 |
| C23-C2 | 1.542 |
| C22-C7 | 1.547 |
| C20-C11 | 1.525 |
| C20-C15 | 1.536 |

| angle | value (degrees) |
| --- | --- |
| N1-C2-C3 | 107.6 |
| N1-C2-C23 | 107.8 |
| C3-C2-C23 | 113.0 |
| C2-C3-C4 | 115.7 |
| C3-C4-C5 | 116.3 |
| C4-C5-C6 | 114.7 |
| C5-C6-C7 | 116.4 |
| C6-C7-C8 | 110.2 |
| C6-C7-C22 | 116.4 |
| C8-C7-C22 | 103.8 |
| C7-C8-C9 | 107.6 |
| C8-C9-O10 | 107.6 |
| C8-C9-C21 | 103.7 |
| O10-C9-C21 | 111.1 |

### N[C@@H]1CCCC[C@@H]2CCSC[C@@H]2C1

| bond | length (Å) |
| --- | --- |
| N1-C2 | 1.464 |
| C2-C3 | 1.530 |
| C3-C4 | 1.534 |
| C4-C5 | 1.537 |
| C5-C6 | 1.527 |
| C6-C7 | 1.527 |
| C7-C8 | 1.531 |
| C8-C9 | 1.520 |
| C9-S10 | 1.805 |
| S10-C11 | 1.803 |
| C11-C12 | 1.530 |
| C12-C13 | 1.537 |
| C13-C2 | 1.526 |
| C12-C7 | 1.538 |

| angle | value (degrees) |
| --- | --- |
| N1-C2-C3 | 107.2 |
| N1-C2-C13 | 107.3 |
| C3-C2-C13 | 116.1 |
| C2-C3-C4 | 116.1 |
| C3-C4-C5 | 115.9 |
| C4-C5-C6 | 118.4 |
| C5-C6-C7 | 118.0 |
| C6-C7-C8 | 108.5 |
| C6-C7-C12 | 113.1 |
| C8-C7-C12 | 112.7 |
| C7-C8-C9 | 114.0 |
| C8-C9-S10 | 111.9 |
| C9-S10-C11 | 96.1 |
| S10-C11-C12 | 113.9 |